## Calculated reaction enthalpies from bond strengths (gas phase, 298.15 K, bond dissociation enthalpies in kcal/mol, machine-learned potential, ±0.6 kcal/mol)

COc1cccnc1N(C)C + ClCl → Cl + COc1c(Cl)ccnc1N(C)C: ΔH -27.8 kcal/mol
  broken: H-C in COc1cccnc1N(C)C 111.7, Cl-Cl in ClCl 57.8
  formed: H-Cl in Cl 103.0, C-Cl in COc1c(Cl)ccnc1N(C)C 94.3